Conformers (computed, gas phase, atoms numbered as in the SMILES, hydrogens last, ±0.1 kcal/mol):

CP(C)Oc1cccc2c1[C@@H](C(F)(F)F)[C@H]([N+](=O)[O-])CC2:

conformer,shape,energy above the lowest (kcal/mol)
1,C1-P2-O4-C5 -109°; P2-O4-C5-C6 25°; C10-C11-C12-F13 -55°; C11-C16-N17-O18 153°,0.00
2,C1-P2-O4-C5 -99°; P2-O4-C5-C6 20°; C10-C11-C12-F13 54°; C11-C16-N17-O18 52°,0.11
3,C1-P2-O4-C5 -169°; P2-O4-C5-C6 7°; C10-C11-C12-F13 -55°; C11-C16-N17-O18 -29°,0.16
4,C1-P2-O4-C5 -153°; P2-O4-C5-C6 -22°; C10-C11-C12-F13 66°; C11-C16-N17-O18 -31°,0.20
5,C1-P2-O4-C5 -123°; P2-O4-C5-C6 -3°; C10-C11-C12-F13 67°; C11-C16-N17-O18 154°,0.50

C#CCC(=O)C(O)O:

conformer,shape,energy above the lowest (kcal/mol)
1,C2-C3-C4-O5 130°; C3-C4-C6-O7 177°; C4-C6-O7-H13 21°; C4-C6-O8-H14 -178°; hydrogen bond O7-H···O5 2.08 Å,0.00
2,C2-C3-C4-O5 -7°; C3-C4-C6-O7 -179°; C4-C6-O7-H13 -17°; C4-C6-O8-H14 173°; hydrogen bond O7-H···O5 2.06 Å,0.76
3,C2-C3-C4-O5 -2°; C3-C4-C6-O7 175°; C4-C6-O7-H13 7°; C4-C6-O8-H14 -83°; hydrogen bond O7-H···O5 1.99 Å,1.21
4,C2-C3-C4-O5 84°; C3-C4-C6-O7 45°; C4-C6-O7-H13 68°; C4-C6-O8-H14 4°; hydrogen bond O8-H···O5 2.02 Å,2.13

C#CCC(=O)CC(C)(C)C:

conformer,shape,energy above the lowest (kcal/mol)
1,C2-C3-C4-O5 138°; C3-C4-C6-C7 -174°; C4-C6-C7-C8 -63°,0.00
2,C2-C3-C4-O5 119°; C3-C4-C6-C7 176°; C4-C6-C7-C8 -60°,0.13
3,C2-C3-C4-O5 -123°; C3-C4-C6-C7 106°; C4-C6-C7-C8 -54°,0.23
4,C2-C3-C4-O5 9°; C3-C4-C6-C7 104°; C4-C6-C7-C8 -56°,0.90

COC(=O)c1cnccc1NCc1ccccc1:

conformer,shape,energy above the lowest (kcal/mol)
1,C1-O2-C3-O4 0°; O2-C3-C5-C6 1°; C9-C10-N11-C12 -2°; C10-N11-C12-C13 72°; N11-C12-C13-C14 24°; hydrogen bond N11-H···O4 1.89 Å,0.00
2,C1-O2-C3-O4 -1°; O2-C3-C5-C6 0°; C9-C10-N11-C12 1°; C10-N11-C12-C13 177°; N11-C12-C13-C14 -69°; hydrogen bond N11-H···O4 1.91 Å,0.89
3,C1-O2-C3-O4 -1°; O2-C3-C5-C6 0°; C9-C10-N11-C12 -1°; C10-N11-C12-C13 -177°; N11-C12-C13-C14 -83°; hydrogen bond N11-H···O4 1.91 Å,0.90

Cc1ccc(C[C@@H](C)F)cc1:

conformer,shape,energy above the lowest (kcal/mol)
1,C4-C5-C6-C7 76°; C5-C6-C7-C8 67°,0.00
2,C4-C5-C6-C7 84°; C5-C6-C7-C8 176°,0.53